One bond to hydrogen stretched or pressed, computed positions (Å) and forces (meV/Å, ±9). Atoms in the order of the SMILES, hydrogens last

molecule                         bond     relaxed length (Å)  length (Å)  force on H, away from its neighbour (meV/Å)  energy above the relaxed shape (meV)
C=CCCC=[N+]=[N-]                 C1–H8    1.080               1.403       -4783                                        1044
O=C(O)/C=C/C=C\C=C/Cc1ccccc1     C7–H21   1.081               1.406       -4734                                        1037
COP(=O)(OC)O[C@@H]1CCC[C@@H]1Cl  C11–H25  1.091               0.960       6329                                         366

C=CCCC=[N+]=[N-]:

C1: at (0.873, 1.743, -1.272); force (3140, 2632, -108)
C2: at (1.098, 0.456, -1.007); force (390, 242, -13)
C3: at (0.035, -0.591, -0.919); force (-94, 8, -36)
C4: at (-0.094, -1.162, 0.500); force (-3, -6, 40)
C5: at (-0.541, -0.144, 1.506); force (-3, -8, -19)
N6: at (-1.718, -0.236, 2.038); force (55, 7, -18)
N7: at (-2.752, -0.343, 2.510); force (-47, -10, 18)
H8: at (1.920, 2.676, -1.322); force (-3575, -3173, 168)
H9: at (-0.129, 2.105, -1.460); force (141, 266, -37)
H10: at (2.115, 0.126, -0.821); force (-9, -20, 8)
H11: at (-0.923, -0.174, -1.231); force (-12, -6, 2)
H12: at (0.275, -1.413, -1.598); force (12, 34, -5)
H13: at (-0.806, -1.989, 0.497); force (8, 15, -5)
H14: at (0.869, -1.579, 0.805); force (-7, 6, -4)
H15: at (0.018, 0.740, 1.761); force (5, 10, 7)

O=C(O)/C=C/C=C\C=C/Cc1ccccc1:

O1: at (-1.310, 5.255, -2.280); force (10, 0, 1)
C2: at (-2.403, 4.976, -1.853); force (1, -3, -1)
O3: at (-3.422, 5.862, -1.839); force (-7, -32, 14)
C4: at (-2.809, 3.675, -1.297); force (-56, 20, 7)
C5: at (-1.925, 2.667, -1.235); force (99, -37, -22)
C6: at (-2.249, 1.359, -0.716); force (-231, -333, 168)
C7: at (-1.398, 0.310, -0.643); force (-1462, -3332, 1481)
C8: at (-0.009, 0.317, -1.051); force (-122, -381, 141)
C9: at (0.825, -0.737, -1.000); force (3, -32, 7)
C10: at (0.512, -2.121, -0.515); force (45, -41, 8)
C11: at (1.339, -2.468, 0.700); force (25, 15, 11)
C12: at (2.434, -3.324, 0.607); force (-11, 2, 34)
C13: at (3.205, -3.616, 1.729); force (-20, 9, 10)
C14: at (2.885, -3.055, 2.959); force (14, -6, -40)
C15: at (1.795, -2.196, 3.061); force (1, -3, 32)
C16: at (1.032, -1.903, 1.939); force (-14, -11, -41)
H17: at (-3.071, 6.676, -2.220); force (5, 19, -6)
H18: at (-3.829, 3.571, -0.954); force (15, 0, -5)
H19: at (-0.927, 2.864, -1.604); force (8, 10, -4)
H20: at (-3.266, 1.219, -0.368); force (27, 27, -14)
H21: at (-1.909, -0.890, -0.117); force (1654, 4076, -1751)
H22: at (0.396, 1.248, -1.426); force (-67, 31, 18)
H23: at (1.850, -0.585, -1.320); force (3, 11, -5)
H24: at (0.736, -2.834, -1.311); force (12, 0, -16)
H25: at (-0.545, -2.226, -0.281); force (51, -13, -20)
H26: at (2.682, -3.769, -0.348); force (3, -2, -10)
H27: at (4.051, -4.284, 1.640); force (3, -3, 4)
H28: at (3.480, -3.284, 3.832); force (2, -2, 6)
H29: at (1.539, -1.757, 4.015); force (7, 0, -4)
H30: at (0.189, -1.228, 2.020); force (-2, 12, -3)

COP(=O)(OC)O[C@@H]1CCC[C@@H]1Cl:

C1: at (2.811, 1.821, -0.188); force (-3, -11, 14)
O2: at (2.716, 0.580, 0.532); force (-10, -10, 12)
P3: at (1.294, 0.127, 1.015); force (13, 14, -22)
O4: at (0.503, 1.136, 1.714); force (-2, -7, 0)
O5: at (1.610, -1.175, 1.832); force (-7, -1, -2)
C6: at (2.059, -1.030, 3.187); force (-6, -43, 19)
O7: at (0.640, -0.443, -0.299); force (-19, -4, 15)
C8: at (-0.783, -0.513, -0.393); force (10, 17, -67)
C9: at (-1.196, -1.426, -1.540); force (-7, 13, 19)
C10: at (-2.597, -0.923, -1.957); force (61, 53, -70)
C11: at (-2.857, 0.341, -1.109); force (3056, 1436, -4986)
C12: at (-1.479, 0.814, -0.685); force (82, 14, -111)
Cl13: at (-0.663, 1.651, -2.046); force (17, 12, 7)
H14: at (2.390, 2.627, 0.407); force (-4, 12, 5)
H15: at (2.278, 1.740, -1.133); force (-3, 5, -14)
H16: at (3.866, 1.990, -0.364); force (11, 0, -3)
H17: at (1.418, -0.333, 3.722); force (1, -1, 1)
H18: at (3.088, -0.676, 3.199); force (10, 6, 0)
H19: at (2.003, -2.016, 3.635); force (5, 33, -10)
H20: at (-1.188, -0.873, 0.555); force (-11, -13, 31)
H21: at (-1.186, -2.471, -1.240); force (3, -1, 1)
H22: at (-0.477, -1.300, -2.347); force (7, -4, -2)
H23: at (-2.606, -0.675, -3.016); force (2, -25, -7)
H24: at (-3.367, -1.671, -1.791); force (-23, -10, 20)
H25: at (-3.348, 0.119, -0.314); force (-3242, -1504, 5224)
H26: at (-3.411, 1.112, -1.638); force (65, 17, -86)
H27: at (-1.452, 1.500, 0.154); force (-8, 0, 11)